Relaxed molecules, calculated positions (Å). Atoms in the order of the SMILES, hydrogens last

**CS(=O)(=O)OC(=O)CC(=O)O**

Positions:
C1 -1.21 2.13 -0.68
S2 -1.20 0.74 -1.74
O3 -0.46 1.03 -2.91
O4 -2.49 0.16 -1.81
O5 -0.22 -0.29 -0.93
C6 -0.54 -0.76 0.32
O7 -1.51 -0.44 0.94
C8 0.53 -1.70 0.79
C9 1.74 -0.90 1.22
O10 1.78 0.30 1.30
O11 2.77 -1.70 1.53
H12 -1.75 2.91 -1.22
H13 -1.73 1.87 0.24
H14 -0.19 2.43 -0.50
H15 0.17 -2.27 1.63
H16 0.83 -2.38 -0.01
H17 3.49 -1.14 1.82

Bonds of each atom but hydrogen, with their lengths:
C1: S2 1.75, H12 1.09, H13 1.09, H14 1.08
S2: C1 1.75, O3 1.41, O4 1.42, O5 1.64
O3: S2 1.41
O4: S2 1.42
O5: S2 1.64, C6 1.37
C6: O5 1.37, O7 1.19, C8 1.50
O7: C6 1.19
C8: C6 1.50, C9 1.51, H15 1.08, H16 1.09
C9: C8 1.51, O10 1.20, O11 1.34
O10: C9 1.20
O11: C9 1.34, H17 0.96

Double bonds: S2=O3, S2=O4, C6=O7, C9=O10

**COc1ccc(/C=C\[C@@H]2C[C@@H]2C(F)F)cc1**

Positions:
C1 -1.50 -2.42 3.95
O2 -0.59 -1.35 4.12
C3 -0.30 -0.61 3.02
C4 -0.82 -0.84 1.75
C5 -0.44 -0.03 0.69
C6 0.46 1.02 0.86
C7 0.88 1.89 -0.24
C8 1.09 1.53 -1.52
C9 1.05 0.15 -2.04
C10 1.47 -0.11 -3.46
C11 0.03 -0.28 -3.09
C12 -0.97 0.71 -3.57
F13 -2.06 0.69 -2.76
F14 -1.40 0.37 -4.81
C15 0.96 1.25 2.15
C16 0.59 0.45 3.22
H17 -1.61 -2.88 4.93
H18 -2.47 -2.06 3.61
H19 -1.12 -3.15 3.24
H20 -1.53 -1.64 1.58
H21 -0.88 -0.20 -0.28
H22 1.05 2.93 0.02
H23 1.39 2.31 -2.22
H24 1.28 -0.62 -1.32
H25 1.73 0.76 -4.06
H26 2.04 -1.00 -3.69
H27 -0.36 -1.28 -3.01
H28 -0.60 1.73 -3.61
H29 1.64 2.07 2.32
H30 0.98 0.62 4.21

Bonds of each atom but hydrogen, with their lengths:
C1: O2 1.41, H17 1.09, H18 1.09, H19 1.09
O2: C1 1.41, C3 1.36
C3: O2 1.36, C4 1.39, C16 1.40
C4: C3 1.39, C5 1.39, H20 1.08
C5: C4 1.39, C6 1.39, H21 1.08
C6: C5 1.39, C7 1.46, C15 1.40
C7: C6 1.46, C8 1.35, H22 1.09
C8: C7 1.35, C9 1.48, H23 1.09
C9: C8 1.48, C10 1.50, C11 1.53, H24 1.08
C10: C9 1.50, C11 1.50, H25 1.09, H26 1.08
C11: C9 1.53, C10 1.50, C12 1.49, H27 1.08
C12: C11 1.49, F13 1.36, F14 1.36, H28 1.09
F13: C12 1.36
F14: C12 1.36
C15: C6 1.40, C16 1.39, H29 1.08
C16: C3 1.40, C15 1.39, H30 1.08

Double bond: C7=C8
Aromatic bonds: C3:C4, C3:C16, C4:C5, C5:C6, C6:C15, C15:C16

C7=C8 Z: C6 and C9 on the same side